**Isomers, calculated (isolated molecules, 298.15 K)**

**C14H15N (±1 kJ/mol)**

{"isomer": "C=C(C)[C@H]1C=C[C@H](c2ccncc2)C=C1", "enthalpy_above_the_lowest_of_these_kj_per_mol": 1}
{"isomer": "C=C(C)[C@H]1C=C[C@@H](c2ccncc2)C=C1", "enthalpy_above_the_lowest_of_these_kj_per_mol": 0}

**C7H13NS (±0.8 kJ/mol)**

{"isomer": "C1C[C@@H]2CNCS[C@H]2C1", "enthalpy_above_the_lowest_of_these_kj_per_mol": 0}
{"isomer": "C1C[C@@H]2CNCS[C@@H]2C1", "enthalpy_above_the_lowest_of_these_kj_per_mol": 0}

**C6H7BrN2 (±1.7 kJ/mol)**

{"isomer": "NCc1ccnc(Br)c1", "enthalpy_above_the_lowest_of_these_kj_per_mol": 60}
{"isomer": "NCc1cccnc1Br", "enthalpy_above_the_lowest_of_these_kj_per_mol": 60}
{"isomer": "Cc1ccc(Br)nc1N", "enthalpy_above_the_lowest_of_these_kj_per_mol": 0}

**C10H14O2S (±1 kJ/mol)**

{"isomer": "C=C[C@@H](C#CC)OC/C=C/[S@@](C)=O", "enthalpy_above_the_lowest_of_these_kj_per_mol": 1}
{"isomer": "C=C[C@@H](C#CC)OC/C=C/[S@](C)=O", "enthalpy_above_the_lowest_of_these_kj_per_mol": 0}
{"isomer": "C=C[C@@H](C#CC)OC/C=C\\[S@@](C)=O", "enthalpy_above_the_lowest_of_these_kj_per_mol": 9}
{"isomer": "C=C[C@@H](C#CC)OC/C=C\\[S@](C)=O", "enthalpy_above_the_lowest_of_these_kj_per_mol": 13}

**C9H7BrN2O (±2 kJ/mol)**

{"isomer": "NC(=O)c1ccc2c(Br)c[nH]c2c1", "enthalpy_above_the_lowest_of_these_kj_per_mol": 22}
{"isomer": "NC(=O)c1c[nH]c2cc(Br)ccc12", "enthalpy_above_the_lowest_of_these_kj_per_mol": 14}
{"isomer": "NC(=O)c1cc2cccc(Br)c2[nH]1", "enthalpy_above_the_lowest_of_these_kj_per_mol": 0}
{"isomer": "N#CCC(=O)Nc1cccc(Br)c1", "enthalpy_above_the_lowest_of_these_kj_per_mol": 79}
{"isomer": "Brc1cc(Oc2ccccc2)n[nH]1", "enthalpy_above_the_lowest_of_these_kj_per_mol": 204}
{"isomer": "NC(=O)c1cccc2cc(Br)[nH]c12", "enthalpy_above_the_lowest_of_these_kj_per_mol": 6}
{"isomer": "N#CCNC(=O)c1cccc(Br)c1", "enthalpy_above_the_lowest_of_these_kj_per_mol": 96}
{"isomer": "N#Cc1cccc(NC(=O)CBr)c1", "enthalpy_above_the_lowest_of_these_kj_per_mol": 72}

**C4H8BClO3 (±0.8 kJ/mol)**

{"isomer": "OB(O)CO/C=C\\CCl", "enthalpy_above_the_lowest_of_these_kj_per_mol": 4}
{"isomer": "OB(O)CO/C=C/CCl", "enthalpy_above_the_lowest_of_these_kj_per_mol": 0}